# Calculated conformers of CC(=O)N1CCN(C(F)(F)F)CC1 (isolated molecules, atoms numbered as in the SMILES, hydrogens last, machine-learned potential, ±0.004 eV)

conformer,shape,relative energy (eV)
1,C1-C2-N4-C5 -7°; C6-N7-C8-F9 64°,0.000
2,C1-C2-N4-C5 3°; C6-N7-C8-F9 -178°,0.204
3,C1-C2-N4-C5 -1°; C6-N7-C8-F9 -49°,0.212